Reaction energies, calculated (isolated molecules, 298.15 K, ±0.7 kcal/mol)

reaction                                                                          reaction enthalpy (kcal/mol)  ΔG (kcal/mol)
CSCNC(=O)CC(C)=O + methane (C) → acetone (CC(C)=O) + CSCNC(C)=O                   2.6                           -0.9
CSCNC(=O)CC(C)C + chlorine (ClCl) → CSCNC(=O)C(Cl)C(C)C + hydrogen chloride (Cl)  -29.6                         -28.7